Electron affinities of radicals, calculated (gas phase, 298.15 K, from a machine-learned potential, ±0.4 kcal/mol)

radical,anion,electron affinity (kcal/mol)
N#C[C]1C=CC1,N#C[C-]1C=CC1,32.1
N#CC1=CC([NH])C1,N#CC1=CC([NH-])C1,37.7